Geometry (calculated, gas phase, Å, at the energy minimum)

31
C10H16N4S
N 0.568 -0.589 1.312
C 0.661 0.470 -1.317
H 1.368 -0.359 -1.262
H 2.623 0.917 0.799
N -2.967 -0.747 -3.490
H -1.526 -0.884 1.018
S -1.817 -3.143 -0.720
H -0.240 1.333 1.713
C -1.606 -0.566 -1.725
H 1.957 2.492 1.217
C 1.230 1.712 -0.636
C 1.708 1.514 0.797
H 0.477 -2.422 -0.684
C -0.357 -2.373 0.018
H 0.461 2.492 -0.655
H -1.178 0.952 -0.348
C -2.132 -1.830 -1.816
H 0.547 0.368 3.842
C 0.726 0.809 1.729
C 1.255 0.830 3.153
H 0.519 0.691 -2.377
H -0.107 -2.991 0.880
H 0.539 -1.180 2.132
N -2.156 0.064 -2.792
H 1.438 1.850 3.487
N -2.955 -1.908 -2.899
H -2.031 1.010 -3.104
H 2.064 2.093 -1.229
H 2.196 0.281 3.206
C -0.573 -0.928 0.472
C -0.692 0.044 -0.718
SMILES: C[C@H]1CCC[C@H]2c3[nH]nnc3SC[C@H]2N1

31
C10H16N4S
H 0.574 -2.515 -1.299
C 2.382 -0.205 -0.651
H 1.062 1.893 0.303
H 3.850 0.559 0.700
C 0.931 1.024 0.955
H -0.267 0.407 -1.432
C -3.271 -0.407 1.143
H -2.354 1.982 1.274
C 0.248 -1.623 -1.837
H -0.307 2.007 2.379
H -1.697 -1.682 -0.478
C -0.399 1.161 1.695
H -0.649 -1.871 -2.406
N 4.533 0.133 -1.162
C 2.644 -0.558 -1.951
N 3.592 0.214 -0.207
H -2.823 -0.602 2.117
H -1.235 2.060 -0.060
S 1.483 -1.189 -3.086
H 1.112 -1.106 0.794
H -3.678 -1.347 0.767
C -1.577 1.418 0.756
N 3.958 -0.342 -2.231
C -2.232 0.155 0.187
C 1.102 -0.246 0.116
N -1.236 -0.888 -0.053
H -2.738 0.441 -0.747
H -4.096 0.293 1.268
C -0.072 -0.502 -0.849
H 1.743 1.061 1.687
H -0.583 0.276 2.307
SMILES: C[C@H]1CCC[C@@H]2c3[nH]nnc3SC[C@H]2N1

31
C10H16N4S
H -0.544 -0.340 2.077
C 1.380 0.629 -1.977
S 2.777 1.396 -1.099
H -2.304 1.312 -1.809
C 2.871 0.224 0.188
C 0.269 0.114 -1.057
H 0.329 2.016 -0.304
C -1.526 1.291 0.214
H -3.025 0.174 1.238
H 0.127 -2.630 1.111
H -2.489 -0.585 -0.238
H 0.992 1.413 -2.627
H -1.552 1.959 1.079
N 2.469 -1.352 1.562
H -0.565 -0.171 -1.712
H -1.973 2.918 -1.148
C -2.347 1.924 -0.906
H 1.040 -1.883 -1.092
N 3.845 0.217 1.135
C 0.746 -1.158 -0.324
H -1.017 -2.351 -0.168
H 2.114 -2.130 2.088
H -3.395 2.015 -0.617
H -1.768 -1.600 2.076
C -0.339 -1.837 0.519
N -0.114 1.131 -0.100
C -2.135 -0.043 0.645
H 1.753 -0.182 -2.601
C -1.182 -0.944 1.430
C 1.969 -0.780 0.443
N 3.595 -0.749 1.976
SMILES: C[C@H]1CCC[C@@H]2c3[nH]nnc3SC[C@@H]2N1

30
C10H17BO2
C -2.428 -0.989 0.556
H 3.109 3.854 0.285
H -2.624 -0.233 -1.431
H -3.439 -1.394 0.613
H -1.109 1.616 0.459
O 3.570 3.976 -0.545
C 1.187 1.256 -0.974
C -0.025 -1.960 0.630
H -1.301 1.775 -1.274
C 0.126 -2.499 2.049
H 1.143 -2.359 2.418
C -1.194 1.046 -0.470
C 0.516 -0.530 0.583
H -0.549 -1.978 2.731
H -1.485 -2.176 -0.951
H 4.384 3.852 -2.775
C 0.132 0.290 -0.664
H -0.108 -3.562 2.092
H 0.601 -2.569 -0.028
H 0.040 -0.382 -1.523
C 2.055 2.066 -1.226
B 3.147 3.101 -1.506
C -2.444 0.175 -0.432
H 0.175 0.022 1.464
H 1.603 -0.579 0.661
H -3.293 0.826 -0.211
O 3.718 3.163 -2.735
H -1.845 -3.068 0.502
C -1.471 -2.108 0.140
H -2.188 -0.630 1.562
SMILES: C[C@H]1CCCC[C@@H](C#CB(O)O)C1

26
C9H16O
H 2.863 0.890 -0.761
H -1.219 3.131 -0.003
C -0.532 1.073 0.093
O -2.908 -1.298 -0.277
H 2.640 -1.466 -0.861
H 0.021 -0.053 1.833
H 0.695 -2.725 -0.840
H -0.927 0.822 -0.897
H -0.989 2.518 1.634
C 0.940 1.470 -0.038
C -0.589 -1.506 0.372
C -1.333 2.253 0.632
H 1.339 1.604 0.974
C -0.710 -0.133 1.024
H -0.389 -2.247 1.155
H -1.845 -2.924 -0.772
H 0.997 2.449 -0.520
H -2.392 2.007 0.693
C 1.824 -0.945 -0.357
C -1.886 -1.940 -0.267
C 1.840 0.513 -0.812
C 0.514 -1.659 -0.690
H 0.152 -1.276 -1.650
H -1.696 -0.082 1.488
H 2.031 -1.014 0.715
H 1.559 0.536 -1.870
SMILES: C[C@H]1CCCC[C@H](C=O)C1

53
C20H29N3O
C -1.829 -4.640 -1.532
N -1.959 -0.396 1.736
C -0.629 -4.736 -0.833
H 3.393 -0.583 -0.405
C 0.300 -3.705 -0.897
C -2.083 -3.514 -2.306
H -2.571 -1.135 2.058
N -1.241 1.629 2.815
H -1.387 -1.602 0.157
H 2.769 3.422 0.632
C -0.885 -1.006 0.916
C -0.685 0.958 -0.702
H 0.744 -0.696 -2.427
H -1.335 2.179 1.973
H 1.515 -1.484 0.408
C 2.568 0.128 -0.489
C 1.277 -0.710 -0.329
H -2.249 0.951 0.452
H 2.351 1.096 1.450
N -1.322 -0.191 4.075
C -0.910 0.883 4.836
H -0.417 -5.614 -0.239
C -0.644 2.912 -2.257
H -1.103 0.358 -1.521
C -1.147 -2.484 -2.367
O -1.760 1.631 -0.041
H 0.375 2.811 0.711
H -0.684 0.776 5.882
C -0.845 2.015 4.073
C 0.192 2.051 -1.313
H 0.431 0.644 1.082
H -2.554 -5.440 -1.480
H -1.146 2.300 -3.008
H 0.953 1.555 -1.917
C 2.385 2.660 -0.051
H 2.009 -1.820 -1.993
C -1.509 0.301 2.874
H 2.629 0.513 -1.510
H 3.885 1.346 0.671
C 2.813 1.290 0.478
H 0.775 3.964 -0.525
H 1.230 -3.788 -0.349
C 0.892 2.915 -0.246
H -0.565 3.027 4.302
H -0.009 3.632 -2.773
H 2.893 2.825 -1.007
C 1.040 -1.428 -1.672
H -1.406 3.456 -1.703
H -1.353 -1.608 -2.968
C 0.052 0.025 0.266
H -3.006 -3.434 -2.862
H -0.282 -1.683 1.530
C 0.047 -2.558 -1.653
SMILES: C[C@H]1CCCC[C@H](Cc2ccccc2)[C@H](CNc2ncc[nH]2)[C@H]1O